**Enthalpies of homolysis, calculated (isolated molecules, 298.15 K, from a machine-learned potential, ±0.5 kcal/mol)**

C#Cc1ccc(SC)s1

bond: radicals formed | enthalpy of homolysis (kcal/mol)
C-S: C#Cc1ccc([S])s1 + [CH3] | 61.1
C-S: C#Cc1cc[c]s1 + C[S] | 90.7
C-H: C#Cc1ccc(S[CH2])s1 + [H] | 94.6
C-H: C#Cc1[c]cc(SC)s1 + [H] | 116.2
C-H: C#Cc1c[c]c(SC)s1 + [H] | 116.3
C-H: [C]#Cc1ccc(SC)s1 + [H] | 122.9
C-C: [C]#C + CSc1cc[c]s1 | 143.2

CC(Cl)c1ccc(N)cc1

C-Cl: C[CH]c1ccc(N)cc1 + [Cl] | 72.3
C-C: [CH3] + Nc1ccc([CH]Cl)cc1 | 76.6
C-H: C[C](Cl)c1ccc(N)cc1 + [H] | 85.9
N-H: CC(Cl)c1ccc([NH])cc1 + [H] | 90.9
C-C: C[CH]Cl + Nc1cc[c]cc1 | 101.0
C-H: [CH2]C(Cl)c1ccc(N)cc1 + [H] | 101.5
C-N: CC(Cl)c1cc[c]cc1 + [NH2] | 104.6
C-H: CC(Cl)c1[c]cc(N)cc1 + [H] | 112.7
C-H: CC(Cl)c1c[c]c(N)cc1 + [H] | 113.2